Bond dissociation enthalpies, computed (isolated molecules, 298.15 K, some bonds left out, from a machine-learned potential, ±0.4 kcal/mol)

CC(=O)Oc1cc(N)cc(OC(C)=O)n1:

bond	radicals formed	bond dissociation enthalpy (kcal/mol)
C-O	acetyl radical (C[C]=O) + CC(=O)Oc1cc(N)cc([O])n1	79.6
C-C	methyl radical ([CH3]) + CC(=O)Oc1cc(N)cc(O[C]=O)n1	92.0
N-H	CC(=O)Oc1cc([NH])cc(OC(C)=O)n1 + hydrogen atom ([H])	97.4
C-H	[CH2]C(=O)Oc1cc(N)cc(OC(C)=O)n1 + hydrogen atom ([H])	98.6
C-O	CC([O])=O + CC(=O)Oc1cc(N)c[c]n1	99.0
C-N	CC(=O)Oc1c[c]cc(OC(C)=O)n1 + amino radical ([NH2])	107.7
C-H	CC(=O)Oc1[c]c(N)cc(OC(C)=O)n1 + hydrogen atom ([H])	116.3

NC(CS)CBr:

bond	radicals formed	bond dissociation enthalpy (kcal/mol)
C-C	N[CH]CBr + [CH2]S	72.1
C-Br	[CH2]C(N)CS + bromine atom ([Br])	72.1
C-S	[CH2]C(N)CBr + sulfanyl radical ([SH])	76.2
C-C	N[CH]CS + [CH2]Br	82.6
C-N	amino radical ([NH2]) + SC[CH]CBr	83.8
C-H	N[C](CS)CBr + hydrogen atom ([H])	84.9
S-H	NC(C[S])CBr + hydrogen atom ([H])	87.2
C-H	NC([CH]S)CBr + hydrogen atom ([H])	92.6
C-H	NC([CH]Br)CS + hydrogen atom ([H])	99.5
N-H	[NH]C(CS)CBr + hydrogen atom ([H])	101.8

Sc1cc(C2CC2)no1:

bond	radicals formed	bond dissociation enthalpy (kcal/mol)
S-H	[S]c1cc(C2CC2)no1 + hydrogen atom ([H])	77.8
C-S	sulfanyl radical ([SH]) + [c]1cc(C2CC2)no1	92.5
C-H	Sc1cc(C2[CH]C2)no1 + hydrogen atom ([H])	108.6
C-H	Sc1[c]c(C2CC2)no1 + hydrogen atom ([H])	121.6

methylcyclopropane (CC1CC1):

bond	radicals formed	bond dissociation enthalpy (kcal/mol)
C-H	[CH2]C1CC1 + hydrogen atom ([H])	98.5
C-C	methyl radical ([CH3]) + [CH]1CC1	98.5
C-H	C[C]1CC1 + hydrogen atom ([H])	105.9
C-H	CC1[CH]C1 + hydrogen atom ([H])	108.7